Calculated isomers (isolated molecules, 298.15 K, machine-learned potential, ±0.2 kcal/mol):

C12H23NS

isomer: ΔH relative to the lowest isomer listed (kcal/mol)
CC(C)(C)[C@]12CCCN[C@@H]1CSCC2: 4.7
CC(C)(C)[C@]12CCCN[C@H]1CSCC2: 0.0

C11H9NOS

C[S@](=O)C1=C[C@@H]1c1ccc(C#N)cc1: 0.0
C[S@](=O)C1=C[C@H]1c1ccc(C#N)cc1: 0.5

C8H16O2

CC(C)[C@H](CO)C[C@H]1CO1: 40.2
COO/C=C/CC(C)(C)C: 88.4
CC(C)(C)[C@H]1C[C@@H](O)CO1: 15.2
CO/C=C/OCC(C)(C)C: 44.2
C=C(C)[C@H](CO)CCOC: 39.1
CC(=O)OCCCC(C)C: 0.0